## Enthalpies of isomers, computed (gas phase, 298.15 K, ±0.2 kcal/mol)

### C11H15N7O2S

isomer	ΔH relative to the lowest isomer listed (kcal/mol)
CNC(=O)n1nnc(/C(=N/c2cnsc2O)C(C)(C)C)n1	6.9
CNC(=O)n1nnc(/C(=N\c2cnsc2O)C(C)(C)C)n1	0.0

### C4H6FNO2

isomer	ΔH relative to the lowest isomer listed (kcal/mol)
O=C(CCF)/N=C/O	3.2
O=C(CCF)/N=C\O	0.0